## Enthalpies of homolysis, computed (gas phase, 298.15 K, machine-learned potential, ±0.4 kcal/mol)

### CO[SiH2]CCl

| bond | radicals formed | enthalpy of homolysis (kcal/mol) |
| --- | --- | --- |
| C-O | [CH3] + [O][SiH2]CCl | 94.3 |
| O-Si | C[O] + [SiH2]CCl | 114.9 |
| C-Si | CO[SiH2] + [CH2]Cl | 86.6 |
| C-Cl | [CH2][SiH2]OC + [Cl] | 80.6 |
| C-H | [CH2]O[SiH2]CCl + [H] | 96.8 |
| Si-H | CO[SiH]CCl + [H] | 93.6 |
| C-H | CO[SiH2][CH]Cl + [H] | 94.4 |

### CC(O)(O)C1CC1

| bond | radicals formed | enthalpy of homolysis (kcal/mol) |
| --- | --- | --- |
| C-C | [CH3] + O[C](O)C1CC1 | 90.0 |
| C-O | C[C](O)C1CC1 + [OH] | 99.8 |
| C-C | C[C](O)O + [CH]1CC1 | 98.2 |
| C-H | [CH2]C(O)(O)C1CC1 + [H] | 103.4 |
| O-H | CC([O])(O)C1CC1 + [H] | 107.3 |
| C-H | CC(O)(O)[C]1CC1 + [H] | 108.7 |
| C-H | CC(O)(O)C1[CH]C1 + [H] | 109.0 |

### OCC1CSC(F)C1

| bond | radicals formed | enthalpy of homolysis (kcal/mol) |
| --- | --- | --- |
| C-O | [OH] + [CH2]C1CSC(F)C1 | 94.2 |
| C-C | [CH2]O + FC1C[CH]CS1 | 85.4 |
| C-F | OCC1C[CH]SC1 + [F] | 106.6 |
| O-H | [O]CC1CSC(F)C1 + [H] | 104.9 |
| C-H | O[CH]C1CSC(F)C1 + [H] | 94.8 |
| C-H | OC[C]1CSC(F)C1 + [H] | 97.8 |
| C-H | OCC1[CH]SC(F)C1 + [H] | 92.8 |
| C-H | OCC1CS[C](F)C1 + [H] | 97.0 |
| C-H | OCC1[CH]C(F)SC1 + [H] | 100.4 |

### C#CCSSCCOC

| bond | radicals formed | enthalpy of homolysis (kcal/mol) |
| --- | --- | --- |
| C-C | [C]#C + [CH2]SSCCOC | 117.9 |
| C-S | C#C[CH2] + COCCS[S] | 46.3 |
| S-S | C#CC[S] + COCC[S] | 66.9 |
| C-S | C#CCS[S] + [CH2]COC | 60.5 |
| C-C | C#CCSS[CH2] + [CH2]OC | 81.8 |
| C-O | C#CCSSC[CH2] + C[O] | 84.7 |
| C-O | C#CCSSCC[O] + [CH3] | 83.5 |
| C-H | [C]#CCSSCCOC + [H] | 133.3 |
| C-H | C#C[CH]SSCCOC + [H] | 84.4 |
| C-H | C#CCSS[CH]COC + [H] | 94.1 |
| C-H | C#CCSSC[CH]OC + [H] | 93.1 |
| C-H | C#CCSSCCO[CH2] + [H] | 96.7 |

### C=NCOC(F)(F)F

| bond | radicals formed | enthalpy of homolysis (kcal/mol) |
| --- | --- | --- |
| C-N | C=[N] + [CH2]OC(F)(F)F | 76.2 |
| C-O | [CH2]N=C + [O]C(F)(F)F | 88.4 |
| C-O | C=NC[O] + F[C](F)F | 103.2 |
| C-F | C=NCO[C](F)F + [F] | 128.0 |
| C-H | [CH]=NCOC(F)(F)F + [H] | 99.9 |
| C-H | C=N[CH]OC(F)(F)F + [H] | 84.7 |

### COCCC(=O)O

| bond | radicals formed | enthalpy of homolysis (kcal/mol) |
| --- | --- | --- |
| C-O | [CH3] + [O]CCC(=O)O | 84.2 |
| C-O | C[O] + [CH2]CC(=O)O | 85.7 |
| C-C | [CH2]OC + [CH2]C(=O)O | 83.0 |
| C-C | [CH2]COC + O=[C]O | 93.5 |
| C-O | COCC[C]=O + [OH] | 109.7 |
| C-H | [CH2]OCCC(=O)O + [H] | 96.6 |
| C-H | CO[CH]CC(=O)O + [H] | 95.6 |
| C-H | COC[CH]C(=O)O + [H] | 95.3 |
| O-H | COCCC([O])=O + [H] | 109.7 |

### Oc1nc(C2CC2)co1

| bond | radicals formed | enthalpy of homolysis (kcal/mol) |
| --- | --- | --- |
| C-O | [OH] + [c]1nc(C2CC2)co1 | 120.0 |
| C-C | Oc1n[c]co1 + [CH]1CC1 | 120.2 |
| O-H | [O]c1nc(C2CC2)co1 + [H] | 73.7 |
| C-H | Oc1nc([C]2CC2)co1 + [H] | 98.7 |
| C-H | Oc1nc(C2[CH]C2)co1 + [H] | 109.0 |
| C-H | Oc1nc(C2CC2)[c]o1 + [H] | 122.0 |

### CC(CF)CC#N

| bond | radicals formed | enthalpy of homolysis (kcal/mol) |
| --- | --- | --- |
| C-C | [CH3] + N#CC[CH]CF | 92.1 |
| C-C | C[CH]CC#N + [CH2]F | 92.2 |
| C-F | [CH2]C(C)CC#N + [F] | 113.5 |
| C-C | C[CH]CF + [CH2]C#N | 83.2 |
| C-C | [CH2]C(C)CF + [C]#N | 121.8 |
| C-H | [CH2]C(CF)CC#N + [H] | 102.4 |
| C-H | C[C](CF)CC#N + [H] | 99.4 |
| C-H | CC([CH]F)CC#N + [H] | 100.3 |
| C-H | CC([CH]C#N)CF + [H] | 93.9 |